Enthalpies of isomers, computed (isolated molecules, 298.15 K)

C5H8N2O4 (±2 kJ/mol):

isomer: ΔH relative to the lowest isomer listed (kJ/mol)
NC(=O)CC(=O)NCC(=O)O: 0.0
NC(=O)CNC(=O)CC(=O)O: 0.9
CC(=O)CC(=O)NC[N+](=O)[O-]: 369.2
CC(=O)CNC(=O)C[N+](=O)[O-]: 385.5
CN(CC=O)C(=O)C[N+](=O)[O-]: 459.1
O=C(C[N+](=O)[O-])/N=C/CCO: 481.4
O=C(C[N+](=O)[O-])NC[C@@H]1CO1: 509.5
COC/C=N\C(=O)C[N+](=O)[O-]: 534.8

C12H11F3O2 (±3 kJ/mol):

O=C(O)[C@@H]1CC[C@H]1c1ccc(C(F)(F)F)cc1: 0.0
FC(F)(F)O[C@@H]1C[C@H]1/C=C\Oc1ccccc1: 187.7
FC(F)(F)O/C=C(\Oc1ccccc1)C1CC1: 188.5
FC(F)(F)O/C(=C/Oc1ccccc1)C1CC1: 194.8

C12H15Cl2NO2 (±1.1 kJ/mol):

CCOC(=O)n1c(Cl)cc2c1[C@@H](C)[C@H](Cl)CC2: 0.0
CCOC(=O)n1c(Cl)cc2c1[C@@H](C)[C@@H](Cl)CC2: 4.3

C6H9F2NO (±0.8 kJ/mol):

O/N=C(\CC1CC1)C(F)F: 0.0
O/N=C(/CC1CC1)C(F)F: 11.0

C8H17N (±1.7 kJ/mol):

C[C@@H](N)C1CCCCC1: 0.0
CN[C@@H]1CCCC[C@H]1C: 25.9
CC(C)[C@@H]1CCCNC1: 27.0
CC(C)(C)[C@@H]1CCCN1: 28.3
CC(C)[C@@H]1CCN[C@H]1C: 32.4
CNC1CCCCCC1: 57.2
CCN1CCCCCC1: 71.4
CCN(C)C1CCCC1: 73.2

C12H17N3O (±1.1 kJ/mol):

CC(=O)N[C@@H]1CN[C@H](N)Cc2ccccc21: 0.0
CC(=O)N[C@@H]1CN[C@@H](N)Cc2ccccc21: 6.1

C17H24 (±3 kJ/mol):

Cc1ccc([C@@H]2C=CCC[C@H]2C(C)(C)C)cc1: 0.0
Cc1ccc([C@H]2CC[C@H](C3CCC3)CC2)cc1: 15.3
C=C[C@H](C[C@H](C=C)C(C)C)c1ccc(C)cc1: 82.0
C=C[C@H](C[C@H](C=C)C(C)(C)C)c1ccccc1: 85.0

C10H16F2 (±0.9 kJ/mol):

C[C@@]12CCC[C@H](C(F)F)[C@@H]1CC2: 0.0
C[C@@]12CCC[C@@H](C(F)F)[C@@H]1CC2: 5.2
C[C@@]12CCC[C@H](C(F)F)[C@H]1CC2: 39.1
C[C@@]12CCC[C@@H](C(F)F)[C@H]1CC2: 51.5